Bonds broken and formed (computed, gas phase, 298.15 K, bond dissociation enthalpies in kJ/mol, from a machine-learned potential, ±2 kJ/mol)

O=S1(=O)C=CCC1 + CCl -> C + O=S1(=O)C=CC(Cl)C1; broken H-C in O=S1(=O)C=CCC1 358, C-Cl in CCl 350; formed H-C in C 438, C-Cl in O=S1(=O)C=CC(Cl)C1 281; ΔH 708 - 719 = -11 kJ/mol